Reaction thermochemistry (computed, isolated molecules, 298.15 K, ±3 kJ/mol)

| reaction | type | heat of reaction (kJ/mol) |
| --- | --- | --- |
| COC(=O)c1nc(Cl)cc(SC)n1 + Cl ⇌ COC(=O)c1nccc(SC)n1 + ClCl | reverse of the chlorination of the aromatic ring | 126.2 |
| CO + CSc1ccnc(C(=O)O)n1 ⇌ COC(=O)c1nccc(SC)n1 + O | reverse of the hydrolysis of the C(=O)-O bond | -9.2 |
| COC(=O)c1nc(SC)cc([N+](=O)[O-])n1 + O ⇌ COC(=O)c1nccc(SC)n1 + O[N+](=O)[O-] | reverse of the nitration of the aromatic ring with nitric acid | 109.2 |
| COC(=O)c1ncc(Cl)c(SC)n1 + Cl ⇌ COC(=O)c1nccc(SC)n1 + ClCl | reverse of the chlorination of the aromatic ring | 116.3 |
| CSc1ccnc(C(=O)OCCl)n1 + Cl ⇌ COC(=O)c1nccc(SC)n1 + ClCl | reverse of the chlorination of a saturated carbon | 117.0 |
| COC(=O)c1nccc(S(C)=O)n1 + O ⇌ COC(=O)c1nccc(SC)n1 + OO | reverse of the oxidation of the sulfur atom with hydrogen peroxide | 193.6 |
| COC(=O)c1nccc(SCCl)n1 + Cl ⇌ COC(=O)c1nccc(SC)n1 + ClCl | reverse of the chlorination of a saturated carbon | 105.2 |
| COC=O + CSc1ccnc(C)n1 ⇌ COC(=O)c1nccc(SC)n1 + C | reverse of the exchange of groups with methane | -3.4 |
| COC(=O)c1nc(Cl)cc([N+](=O)[O-])n1 + Cl ⇌ COC(=O)c1nccc([N+](=O)[O-])n1 + ClCl | reverse of the chlorination of the aromatic ring | 121.2 |
| CO + O=C(O)c1nccc([N+](=O)[O-])n1 ⇌ COC(=O)c1nccc([N+](=O)[O-])n1 + O | reverse of the hydrolysis of the C(=O)-O bond | -17.2 |
| COC(=O)c1nccc(N)n1 + 2 O ⇌ COC(=O)c1nccc([N+](=O)[O-])n1 + 3 [H][H] | reverse of the reduction of the nitro group with hydrogen | 518.7 |
| COC(=O)c1ncc(Cl)c([N+](=O)[O-])n1 + Cl ⇌ COC(=O)c1nccc([N+](=O)[O-])n1 + ClCl | reverse of the chlorination of the aromatic ring | 95.2 |
| COC(=O)c1ncc([N+](=O)[O-])c([N+](=O)[O-])n1 + O ⇌ COC(=O)c1nccc([N+](=O)[O-])n1 + O[N+](=O)[O-] | reverse of the nitration of the aromatic ring with nitric acid | 69.8 |
| COC=O + Cc1nccc([N+](=O)[O-])n1 ⇌ COC(=O)c1nccc([N+](=O)[O-])n1 + C | reverse of the exchange of groups with methane | 5.6 |
| COC(=O)c1nc([N+](=O)[O-])cc([N+](=O)[O-])n1 + O ⇌ COC(=O)c1nccc([N+](=O)[O-])n1 + O[N+](=O)[O-] | reverse of the nitration of the aromatic ring with nitric acid | 94.7 |
| O=C(OCCl)c1nccc([N+](=O)[O-])n1 + Cl ⇌ COC(=O)c1nccc([N+](=O)[O-])n1 + ClCl | reverse of the chlorination of a saturated carbon | 114.3 |
| COc1cc(Cl)nc(-c2ccccc2)n1 + Cl ⇌ COc1ccnc(-c2ccccc2)n1 + ClCl | reverse of the chlorination of the aromatic ring | 128.9 |
| COc1nc(-c2ccccc2)ncc1Cl + Cl ⇌ COc1ccnc(-c2ccccc2)n1 + ClCl | reverse of the chlorination of the aromatic ring | 110.2 |
| COc1ccnc(-c2ccccc2[N+](=O)[O-])n1 + O ⇌ COc1ccnc(-c2ccccc2)n1 + O[N+](=O)[O-] | reverse of the nitration of the aromatic ring with nitric acid | 108.7 |
| ClCOc1ccnc(-c2ccccc2)n1 + Cl ⇌ COc1ccnc(-c2ccccc2)n1 + ClCl | reverse of the chlorination of a saturated carbon | 120.9 |
| COc1nc(-c2ccccc2)ncc1[N+](=O)[O-] + O ⇌ COc1ccnc(-c2ccccc2)n1 + O[N+](=O)[O-] | reverse of the nitration of the aromatic ring with nitric acid | 94.6 |
| COc1ccnc(C(=O)O)n1 + O ⇌ COc1ccnc(C=O)n1 + OO | reverse of the oxidation of the C(=O)-H group with hydrogen peroxide | 365.2 |
| C=O + COc1ccnc(C)n1 ⇌ COc1ccnc(C=O)n1 + C | reverse of the exchange of groups with methane | -26.2 |
| COc1nc(C=O)ncc1[N+](=O)[O-] + O ⇌ COc1ccnc(C=O)n1 + O[N+](=O)[O-] | reverse of the nitration of the aromatic ring with nitric acid | 86.6 |
| COc1ccnc(C(O)O)n1 ⇌ COc1ccnc(C=O)n1 + O | reverse of the hydration of the carbonyl group | 37.7 |
| COc1ccnc(C(O)C#N)n1 ⇌ COc1ccnc(C=O)n1 + C#N | reverse of the addition of hydrogen cyanide to the carbonyl group | 67.6 |
| COc1ccnc(C=NO)n1 + O ⇌ COc1ccnc(C=O)n1 + NO | reverse of the oxime formation | 61.6 |
| COc1nc(C=O)ncc1Cl + Cl ⇌ COc1ccnc(C=O)n1 + ClCl | reverse of the chlorination of the aromatic ring | 109.3 |
| COc1ccnc(CO)n1 ⇌ COc1ccnc(C=O)n1 + [H][H] | reverse of the hydrogenation of the C=O bond | 92.5 |
| CO + COc1ccnc(C)n1 ⇌ COc1ccnc(CO)n1 + C | reverse of the exchange of groups with methane | -28.2 |
| COc1nc(CO)ncc1Cl + Cl ⇌ COc1ccnc(CO)n1 + ClCl | reverse of the chlorination of the aromatic ring | 108.1 |
| COc1cc(Cl)nc(CO)n1 + Cl ⇌ COc1ccnc(CO)n1 + ClCl | reverse of the chlorination of the aromatic ring | 125.9 |
| COc1ccnc(C(O)Cl)n1 + Cl ⇌ COc1ccnc(CO)n1 + ClCl | reverse of the chlorination of a saturated carbon | 134.9 |
| COc1ccnc(C=O)n1 + [H][H] ⇌ COc1ccnc(CO)n1 | reverse of the loss of hydrogen from the alcohol | -92.5 |
| COc1cc([N+](=O)[O-])nc(CO)n1 + O ⇌ COc1ccnc(CO)n1 + O[N+](=O)[O-] | reverse of the nitration of the aromatic ring with nitric acid | 109.9 |
| OCc1nccc(OCCl)n1 + Cl ⇌ COc1ccnc(CO)n1 + ClCl | reverse of the chlorination of a saturated carbon | 118.6 |
| COc1nc(CO)ncc1[N+](=O)[O-] + O ⇌ COc1ccnc(CO)n1 + O[N+](=O)[O-] | reverse of the nitration of the aromatic ring with nitric acid | 89.8 |
| COc1nc(Cc2ccccc2)ncc1Cl + Cl ⇌ COc1ccnc(Cc2ccccc2)n1 + ClCl | reverse of the chlorination of the aromatic ring | 109.9 |
| COc1ccnc(Cc2cccc(Cl)c2)n1 + Cl ⇌ COc1ccnc(Cc2ccccc2)n1 + ClCl | reverse of the chlorination of the aromatic ring | 124.9 |
| COc1ccnc(Cc2ccccc2[N+](=O)[O-])n1 + O ⇌ COc1ccnc(Cc2ccccc2)n1 + O[N+](=O)[O-] | reverse of the nitration of the aromatic ring with nitric acid | 125.1 |
| COc1ccnc(C(Cl)c2ccccc2)n1 + Cl ⇌ COc1ccnc(Cc2ccccc2)n1 + ClCl | reverse of the chlorination of a saturated carbon | 113.4 |
| COc1ccnc(C)n1 + Cc1ccccc1 ⇌ COc1ccnc(Cc2ccccc2)n1 + C | reverse of the exchange of groups with methane | -10.9 |
| COc1ccnc(Cc2ccc([N+](=O)[O-])cc2)n1 + O ⇌ COc1ccnc(Cc2ccccc2)n1 + O[N+](=O)[O-] | reverse of the nitration of the aromatic ring with nitric acid | 130.6 |
| ClCOc1ccnc(Cc2ccccc2)n1 + Cl ⇌ COc1ccnc(Cc2ccccc2)n1 + ClCl | reverse of the chlorination of a saturated carbon | 121.6 |
| COc1nc(NC(C)=O)ncc1Cl + Cl ⇌ COc1ccnc(NC(C)=O)n1 + ClCl | reverse of the chlorination of the aromatic ring | 106.9 |
| COc1cc([N+](=O)[O-])nc(NC(C)=O)n1 + O ⇌ COc1ccnc(NC(C)=O)n1 + O[N+](=O)[O-] | reverse of the nitration of the aromatic ring with nitric acid | 114.0 |
| CC + COc1ccnc(NC=O)n1 ⇌ COc1ccnc(NC(C)=O)n1 + C | reverse of the exchange of groups with methane | -29.4 |
| COc1cc(Cl)nc(NC(C)=O)n1 + Cl ⇌ COc1ccnc(NC(C)=O)n1 + ClCl | reverse of the chlorination of the aromatic ring | 127.8 |
| CC(=O)Nc1nccc(OCCl)n1 + Cl ⇌ COc1ccnc(NC(C)=O)n1 + ClCl | reverse of the chlorination of a saturated carbon | 120.4 |
| COc1ccnc(NC(=O)CCl)n1 + Cl ⇌ COc1ccnc(NC(C)=O)n1 + ClCl | reverse of the chlorination of a saturated carbon | 100.5 |
| COc1nc(NC(C)=O)ncc1[N+](=O)[O-] + O ⇌ COc1ccnc(NC(C)=O)n1 + O[N+](=O)[O-] | reverse of the nitration of the aromatic ring with nitric acid | 93.7 |
| CC(=O)O + COc1ccnc(N)n1 ⇌ COc1ccnc(NC(C)=O)n1 + O | reverse of the hydrolysis of the C(=O)-N bond | 10.0 |
| COc1cc([N+](=O)[O-])nc(O)n1 + O ⇌ COc1ccnc(O)n1 + O[N+](=O)[O-] | reverse of the nitration of the aromatic ring with nitric acid | 111.2 |
| COc1cc(Cl)nc(O)n1 + Cl ⇌ COc1ccnc(O)n1 + ClCl | reverse of the chlorination of the aromatic ring | 126.5 |
| COc1nc(O)ncc1Cl + Cl ⇌ COc1ccnc(O)n1 + ClCl | reverse of the chlorination of the aromatic ring | 106.7 |
| Oc1nccc(OCCl)n1 + Cl ⇌ COc1ccnc(O)n1 + ClCl | reverse of the chlorination of a saturated carbon | 118.7 |
| COc1nc(O)ncc1[N+](=O)[O-] + O ⇌ COc1ccnc(O)n1 + O[N+](=O)[O-] | reverse of the nitration of the aromatic ring with nitric acid | 94.4 |
| CSc1nccc(OCCl)n1 + Cl ⇌ COc1ccnc(SC)n1 + ClCl | reverse of the chlorination of a saturated carbon | 119.2 |
| COc1ccnc(S(C)=O)n1 + O ⇌ COc1ccnc(SC)n1 + OO | reverse of the oxidation of the sulfur atom with hydrogen peroxide | 183.9 |
| COc1cc([N+](=O)[O-])nc(SC)n1 + O ⇌ COc1ccnc(SC)n1 + O[N+](=O)[O-] | reverse of the nitration of the aromatic ring with nitric acid | 114.7 |
| COc1nc(SC)ncc1[N+](=O)[O-] + O ⇌ COc1ccnc(SC)n1 + O[N+](=O)[O-] | reverse of the nitration of the aromatic ring with nitric acid | 95.0 |
| COc1cc(Cl)nc(SC)n1 + Cl ⇌ COc1ccnc(SC)n1 + ClCl | reverse of the chlorination of the aromatic ring | 128.4 |
| COc1ccnc(SCCl)n1 + Cl ⇌ COc1ccnc(SC)n1 + ClCl | reverse of the chlorination of a saturated carbon | 108.2 |
| COc1nc(SC)ncc1Cl + Cl ⇌ COc1ccnc(SC)n1 + ClCl | reverse of the chlorination of the aromatic ring | 108.8 |
| COc1nccc(C(C)(O)C#N)n1 ⇌ COc1nccc(C(C)=O)n1 + C#N | reverse of the addition of hydrogen cyanide to the carbonyl group | 45.1 |
| COc1ncc([N+](=O)[O-])c(C(C)=O)n1 + O ⇌ COc1nccc(C(C)=O)n1 + O[N+](=O)[O-] | reverse of the nitration of the aromatic ring with nitric acid | 87.7 |
| COc1nccc(C(C)(O)OC)n1 ⇌ COc1nccc(C(C)=O)n1 + CO | reverse of the addition of methanol to the carbonyl group | 43.4 |
| COc1nc(C(C)=O)cc([N+](=O)[O-])n1 + O ⇌ COc1nccc(C(C)=O)n1 + O[N+](=O)[O-] | reverse of the nitration of the aromatic ring with nitric acid | 109.3 |
| CN=C(C)c1ccnc(OC)n1 + O ⇌ COc1nccc(C(C)=O)n1 + CN | reverse of the imine formation with methylamine | 10.5 |
| COc1nccc(C(C)O)n1 ⇌ COc1nccc(C(C)=O)n1 + [H][H] | reverse of the hydrogenation of the C=O bond | 66.9 |
| CC(=O)c1ccnc(OCCl)n1 + Cl ⇌ COc1nccc(C(C)=O)n1 + ClCl | reverse of the chlorination of a saturated carbon | 120.3 |
| ClCOc1nccc(C2CC2)n1 + Cl ⇌ COc1nccc(C2CC2)n1 + ClCl | reverse of the chlorination of a saturated carbon | 114.6 |
| COc1ncc(Cl)c(C2CC2)n1 + Cl ⇌ COc1nccc(C2CC2)n1 + ClCl | reverse of the chlorination of the aromatic ring | 113.2 |
| COc1nccc(C(C)C)n1 ⇌ COc1nccc(C2CC2)n1 + [H][H] | reverse of the opening of the three-membered ring with hydrogen | 146.7 |
| CCCc1ccnc(OC)n1 ⇌ COc1nccc(C2CC2)n1 + [H][H] | reverse of the opening of the three-membered ring with hydrogen | 140.7 |
| COc1nccc(C2(Cl)CC2)n1 + Cl ⇌ COc1nccc(C2CC2)n1 + ClCl | reverse of the chlorination of a saturated carbon | 116.2 |
| COc1ncc([N+](=O)[O-])c(C2CC2)n1 + O ⇌ COc1nccc(C2CC2)n1 + O[N+](=O)[O-] | reverse of the nitration of the aromatic ring with nitric acid | 104.9 |
| COc1nc(C2CC2)cc([N+](=O)[O-])n1 + O ⇌ COc1nccc(C2CC2)n1 + O[N+](=O)[O-] | reverse of the nitration of the aromatic ring with nitric acid | 110.1 |
| COc1nc(Cl)cc(C2CC2)n1 + Cl ⇌ COc1nccc(C2CC2)n1 + ClCl | reverse of the chlorination of the aromatic ring | 122.7 |
| NCc1ccnc(OCCl)n1 + Cl ⇌ COc1nccc(CN)n1 + ClCl | reverse of the chlorination of a saturated carbon | 122.1 |
| COc1nccc(C(N)Cl)n1 + Cl ⇌ COc1nccc(CN)n1 + ClCl | reverse of the chlorination of a saturated carbon | 142.3 |
| COc1ncc([N+](=O)[O-])c(CN)n1 + O ⇌ COc1nccc(CN)n1 + O[N+](=O)[O-] | reverse of the nitration of the aromatic ring with nitric acid | 108.2 |
| COc1nc(Cl)cc(CN)n1 + Cl ⇌ COc1nccc(CN)n1 + ClCl | reverse of the chlorination of the aromatic ring | 130.2 |
| COc1nc(CN)cc([N+](=O)[O-])n1 + O ⇌ COc1nccc(CN)n1 + O[N+](=O)[O-] | reverse of the nitration of the aromatic ring with nitric acid | 115.7 |
| COc1ncc(Cl)c(CN)n1 + Cl ⇌ COc1nccc(CN)n1 + ClCl | reverse of the chlorination of the aromatic ring | 115.7 |